# Reaction thermochemistry (computed, gas phase, 298.15 K, from a machine-learned potential, ±0.02 eV)

reaction: ΔH (eV); Gibbs energy of reaction (eV)
CCCC(=O)O + fluoromethane (CF) ⇌ O=C(O)CCCF + methane (C): -0.284; -0.230
CCCF + carbon dioxide (O=C=O) ⇌ O=C(O)CCCF: 0.266; 0.723
O=CCC(Cl)CBr + hydrogen chloride (Cl) ⇌ O=CCCCBr + chlorine (ClCl): 1.231; 1.215
O=CC(Cl)CCBr + hydrogen chloride (Cl) ⇌ O=CCCCBr + chlorine (ClCl): 1.202; 1.186
ON=CCCCC(F)F + water (O) ⇌ O=CCCCC(F)F + hydroxylamine (NO): 0.541; 0.456
N#CC(O)CCCC(F)F ⇌ O=CCCCC(F)F + hydrogen cyanide (C#N): 0.527; 0.059
ethyloxirane (CCC1CO1) + propanal (CCC=O) ⇌ O=CCCCC1CO1 + methane (C): -0.134; -0.023
methyloxirane (CC1CO1) + CCCC=O ⇌ O=CCCCC1CO1 + methane (C): -0.146; -0.033
OCCCCCC=NO + water (O) ⇌ O=CCCCCCO + hydroxylamine (NO): 0.525; 0.545
N#CC(O)CCCCCO ⇌ O=CCCCCCO + hydrogen cyanide (C#N): 0.538; 0.142
COC(O)CCCCF ⇌ O=CCCCCF + methanol (CO): 0.457; -0.090
OCCCCCF ⇌ O=CCCCCF + hydrogen ([H][H]): 0.682; 0.320